# Reaction enthalpies from bond strengths, calculated (isolated molecules, 298.15 K, bond dissociation enthalpies in kcal/mol, ±0.5 kcal/mol)

Fc1cc(S)no1 + hydrogen fluoride, F → Fc1cc(F)on1 + hydrogen sulfide, S
Broken: C-S in Fc1cc(S)no1 91.7, F-H in hydrogen fluoride, F 136.3
Formed: C-F in Fc1cc(F)on1 127.3, S-H in hydrogen sulfide, S 90.9
ΔH = 228.0 - 218.2 = 9.8 kcal/mol

N#Cc1cc(C#N)on1 + hydrogen peroxide, OO → N#Cc1cc(O)no1 + N#CO
Broken: C-C in N#Cc1cc(C#N)on1 131.3, O-O in hydrogen peroxide, OO 50.1
Formed: C-O in N#Cc1cc(O)no1 118.1, C-O in N#CO 117.6
ΔH = 181.4 - 235.7 = -54.3 kcal/mol

N#Cc1cc(CF)on1 + ammonia, N → N#CN + FCc1ccno1
Broken: C-C in N#Cc1cc(CF)on1 132.4, N-H in ammonia, N 107.2
Formed: C-N in N#CN 116.9, C-H in FCc1ccno1 117.0
ΔH = 239.6 - 233.9 = 5.7 kcal/mol

N#Cc1cc(CN)on1 + hydrogen sulfide, S → NCc1cc(S)no1 + hydrogen cyanide, C#N
Broken: C-C in N#Cc1cc(CN)on1 132.9, S-H in hydrogen sulfide, S 90.9
Formed: C-S in NCc1cc(S)no1 91.8, C-H in hydrogen cyanide, C#N 126.3
ΔH = 223.8 - 218.1 = 5.7 kcal/mol

N#Cc1ccno1 + hydrogen, [H][H] → hydrogen cyanide, C#N + c1cnoc1
Broken: C-C in N#Cc1ccno1 134.1, H-H in hydrogen, [H][H] 104.1
Formed: C-H in hydrogen cyanide, C#N 126.3, C-H in c1cnoc1 118.9
ΔH = 238.2 - 245.2 = -7.0 kcal/mol